Computed enthalpies of homolysis (gas phase, 298.15 K, some bonds left out, ±2 kJ/mol)

**C=CC(C#N)OCC=Cc1ccc(F)cc1**

bond,radicals formed,enthalpy of homolysis (kJ/mol)
C-F,C=CC(C#N)OCC=Cc1cc[c]cc1 + [F],530
C-C,[CH]=CCOC(C#N)C=C + Fc1cc[c]cc1,497
C-H,C=CC(C#N)OCC=Cc1c[c]c(F)cc1 + [H],482
C-H,C=CC(C#N)OCC=Cc1[c]cc(F)cc1 + [H],471
C-H,[CH]=CC(C#N)OCC=Cc1ccc(F)cc1 + [H],470
C-H,C=[C]C(C#N)OCC=Cc1ccc(F)cc1 + [H],465
C-H,C=CC(C#N)OC[C]=Cc1ccc(F)cc1 + [H],458
C-H,C=CC(C#N)OCC=[C]c1ccc(F)cc1 + [H],441
C-C,C=C[CH]OCC=Cc1ccc(F)cc1 + [C]#N,420
C-C,[CH2]OC(C#N)C=C + [CH]=Cc1ccc(F)cc1,420
C-C,[CH]=C + N#C[CH]OCC=Cc1ccc(F)cc1,374
C-H,C=CC(C#N)O[CH]C=Cc1ccc(F)cc1 + [H],332
C-H,C=C[C](C#N)OCC=Cc1ccc(F)cc1 + [H],318
C-O,C=CC([O])C#N + [CH2]C=Cc1ccc(F)cc1,293
C-O,C=C[CH]C#N + [O]CC=Cc1ccc(F)cc1,274

**CC1CCCCC1C(C)(C)C**

bond,radicals formed,enthalpy of homolysis (kJ/mol)
C-H,[CH2]C(C)(C)C1CCCCC1C + [H],422
C-H,[CH2]C1CCCCC1C(C)(C)C + [H],420
C-H,CC1[CH]CCCC1C(C)(C)C + [H],416
C-H,CC1CC[CH]CC1C(C)(C)C + [H],414
C-H,CC1C[CH]CCC1C(C)(C)C + [H],413
C-H,CC1CCC[CH]C1C(C)(C)C + [H],410
C-H,C[C]1CCCCC1C(C)(C)C + [H],404
C-H,CC1CCCC[C]1C(C)(C)C + [H],397
C-C,[CH3] + CC(C)(C)C1[CH]CCCC1,353
C-C,C[C](C)C1CCCCC1C + [CH3],340
C-C,CC1[CH]CCCC1 + C[C](C)C,330

**O=C(CBr)NCCl**

bond,radicals formed,enthalpy of homolysis (kJ/mol)
N-H,O=C(CBr)[N]CCl + [H],467
C-N,[NH]C(=O)CBr + [CH2]Cl,403
C-N,O=[C]CBr + [NH]CCl,403
C-H,O=C(CBr)N[CH]Cl + [H],396
C-H,O=C([CH]Br)NCCl + [H],392
C-C,O=[C]NCCl + [CH2]Br,365
C-Cl,[CH2]NC(=O)CBr + [Cl],324
C-Br,[CH2]C(=O)NCCl + [Br],281

**CC(=O)CC(=N)OCc1ccc([N+](=O)[O-])cc1**

bond,radicals formed,enthalpy of homolysis (kJ/mol)
C-H,CC(=O)CC(=N)OCc1c[c]c([N+](=O)[O-])cc1 + [H],484
C-H,CC(=O)CC(=N)OCc1[c]cc([N+](=O)[O-])cc1 + [H],474
C-C,[CH2]OC(=N)CC(C)=O + O=[N+]([O-])c1cc[c]cc1,428
N-H,CC(=O)CC(=[N])OCc1ccc([N+](=O)[O-])cc1 + [H],412
C-O,CC(=O)C[C]=N + [O]Cc1ccc([N+](=O)[O-])cc1,410
C-H,[CH2]C(=O)CC(=N)OCc1ccc([N+](=O)[O-])cc1 + [H],403
C-H,CC(=O)[CH]C(=N)OCc1ccc([N+](=O)[O-])cc1 + [H],372
C-C,[CH2]C(C)=O + N=[C]OCc1ccc([N+](=O)[O-])cc1,369
C-H,CC(=O)CC(=N)O[CH]c1ccc([N+](=O)[O-])cc1 + [H],368
C-C,[CH3] + N=C(C[C]=O)OCc1ccc([N+](=O)[O-])cc1,358
C-C,C[C]=O + [CH2]C(=N)OCc1ccc([N+](=O)[O-])cc1,320
C-O,CC(=O)CC(=N)[O] + [CH2]c1ccc([N+](=O)[O-])cc1,279

**NC1CNCCCO1**

bond,radicals formed,enthalpy of homolysis (kJ/mol)
N-H,[NH]C1CNCCCO1 + [H],425
C-H,NC1CNC[CH]CO1 + [H],405
N-H,NC1C[N]CCCO1 + [H],396
C-H,NC1CNCC[CH]O1 + [H],393
C-H,N[C]1CNCCCO1 + [H],391
C-H,NC1[CH]NCCCO1 + [H],385
C-N,[NH2] + [CH]1CNCCCO1,379
C-H,NC1CN[CH]CCO1 + [H],377

**C#Cc1c(S)cccc1C(C)=O**

bond,radicals formed,enthalpy of homolysis (kJ/mol)
C-C,[C]#C + CC(=O)c1[c]c(S)ccc1,571
C-H,[C]#Cc1c(S)cccc1C(C)=O + [H],536
C-H,C#Cc1c(C(C)=O)[c]ccc1S + [H],482
C-H,C#Cc1c(S)[c]ccc1C(C)=O + [H],474
C-H,C#Cc1c(S)c[c]cc1C(C)=O + [H],473
C-H,C#Cc1c(S)cccc1C([CH2])=O + [H],397
C-C,C#Cc1[c]cccc1S + C[C]=O,397
C-S,C#Cc1[c]cccc1C(C)=O + [SH],374
S-H,C#Cc1c([S])cccc1C(C)=O + [H],347
C-C,C#Cc1c(S)cccc1[C]=O + [CH3],347

**COc1ccc(C(Cl)CCc2ccccc2)cc1**

bond,radicals formed,enthalpy of homolysis (kJ/mol)
C-H,COc1ccc(C(Cl)CCc2cc[c]cc2)cc1 + [H],472
C-H,COc1c[c]c(C(Cl)CCc2ccccc2)cc1 + [H],472
C-H,COc1[c]cc(C(Cl)CCc2ccccc2)cc1 + [H],471
C-H,COc1ccc(C(Cl)CCc2c[c]ccc2)cc1 + [H],470
C-H,COc1ccc(C(Cl)CCc2[c]cccc2)cc1 + [H],470
C-C,[CH2]CC(Cl)c1ccc(OC)cc1 + [c]1ccccc1,435
C-C,COc1cc[c]cc1 + Cl[CH]CCc1ccccc1,427
C-O,C[O] + ClC(CCc1ccccc1)c1cc[c]cc1,427
C-H,COc1ccc(C(Cl)[CH]Cc2ccccc2)cc1 + [H],412
C-H,[CH2]Oc1ccc(C(Cl)CCc2ccccc2)cc1 + [H],409
C-H,COc1ccc(C(Cl)C[CH]c2ccccc2)cc1 + [H],374
C-H,COc1ccc([C](Cl)CCc2ccccc2)cc1 + [H],364
C-C,[CH2]C(Cl)c1ccc(OC)cc1 + [CH2]c1ccccc1,330
C-C,COc1ccc([CH]Cl)cc1 + [CH2]Cc1ccccc1,329
C-Cl,COc1ccc([CH]CCc2ccccc2)cc1 + [Cl],306
C-O,[CH3] + [O]c1ccc(C(Cl)CCc2ccccc2)cc1,271

**COc1cccc(S(=O)(=O)NCS)c1**

bond,radicals formed,enthalpy of homolysis (kJ/mol)
C-H,COc1cc[c]c(S(=O)(=O)NCS)c1 + [H],482
C-H,COc1[c]c(S(=O)(=O)NCS)ccc1 + [H],478
C-H,COc1[c]ccc(S(=O)(=O)NCS)c1 + [H],475
C-H,COc1c[c]cc(S(=O)(=O)NCS)c1 + [H],473
N-H,COc1cccc(S(=O)(=O)[N]CS)c1 + [H],431
C-O,C[O] + O=S(=O)(NCS)c1c[c]ccc1,428
C-H,[CH2]Oc1cccc(S(=O)(=O)NCS)c1 + [H],411
C-H,COc1cccc(S(=O)(=O)N[CH]S)c1 + [H],384
S-H,COc1cccc(S(=O)(=O)NC[S])c1 + [H],367
C-S,COc1c[c]ccc1 + O=[S](=O)NCS,359
C-N,COc1cccc(S([NH])(=O)=O)c1 + [CH2]S,346
N-S,COc1cccc([S](=O)=O)c1 + [NH]CS,304
C-S,[CH2]NS(=O)(=O)c1cccc(OC)c1 + [SH],290
C-O,[CH3] + [O]c1cccc(S(=O)(=O)NCS)c1,284